# Conformers, computed (gas phase, atoms numbered as in the SMILES, hydrogens last, ±0.1 kcal/mol)

## O=C1C[C@@H](Cl)CCN1Cc1ccccc1

{"conformer": "1", "shape": "C7-N8-C9-C10 68°; N8-C9-C10-C11 -110°", "relative_energy_kcal_per_mol": 0.00}
{"conformer": "2", "shape": "C7-N8-C9-C10 -77°; N8-C9-C10-C11 116°", "relative_energy_kcal_per_mol": 0.05}
{"conformer": "3", "shape": "C7-N8-C9-C10 -77°; N8-C9-C10-C11 117°", "relative_energy_kcal_per_mol": 0.05}
{"conformer": "4", "shape": "C7-N8-C9-C10 -69°; N8-C9-C10-C11 107°", "relative_energy_kcal_per_mol": 0.08}
{"conformer": "5", "shape": "C7-N8-C9-C10 -67°; N8-C9-C10-C11 115°", "relative_energy_kcal_per_mol": 0.10}

## CS(=O)(=O)c1cnccc1C=O

{"conformer": "1", "shape": "C1-S2-C5-C6 106°; C9-C10-C11-O12 -7°", "relative_energy_kcal_per_mol": 0.00}
{"conformer": "2", "shape": "C1-S2-C5-C6 106°; C9-C10-C11-O12 -141°", "relative_energy_kcal_per_mol": 1.12}
{"conformer": "3", "shape": "C1-S2-C5-C6 1°; C9-C10-C11-O12 0°", "relative_energy_kcal_per_mol": 1.92}
{"conformer": "4", "shape": "C1-S2-C5-C6 -16°; C9-C10-C11-O12 -154°", "relative_energy_kcal_per_mol": 6.95}

## C=C[C@@H](OC/C=C/c1ccc(N)cc1)C(N)=O

{"conformer": "1", "shape": "C1-C2-C3-O4 -4°; C2-C3-O4-C5 -85°; C3-O4-C5-C6 -70°; O4-C5-C6-C7 122°; C6-C7-C8-C9 4°", "relative_energy_kcal_per_mol": 0.00}
{"conformer": "2", "shape": "C1-C2-C3-O4 3°; C2-C3-O4-C5 -158°; C3-O4-C5-C6 -176°; O4-C5-C6-C7 122°; C6-C7-C8-C9 -2°", "relative_energy_kcal_per_mol": 0.34}
{"conformer": "3", "shape": "C1-C2-C3-O4 -3°; C2-C3-O4-C5 -88°; C3-O4-C5-C6 -80°; O4-C5-C6-C7 -6°; C6-C7-C8-C9 -166°", "relative_energy_kcal_per_mol": 0.54}
{"conformer": "4", "shape": "C1-C2-C3-O4 5°; C2-C3-O4-C5 -158°; C3-O4-C5-C6 -170°; O4-C5-C6-C7 -1°; C6-C7-C8-C9 -9°", "relative_energy_kcal_per_mol": 0.62}
{"conformer": "5", "shape": "C1-C2-C3-O4 9°; C2-C3-O4-C5 -139°; C3-O4-C5-C6 79°; O4-C5-C6-C7 116°; C6-C7-C8-C9 178°", "relative_energy_kcal_per_mol": 1.86}

## C=C[C@@H](OC/C=C\c1ccc(N)cc1)C(N)=O

{"conformer": "1", "shape": "C1-C2-C3-O4 -4°; C2-C3-O4-C5 -86°; C3-O4-C5-C6 -73°; O4-C5-C6-C7 128°; C6-C7-C8-C9 -138°", "relative_energy_kcal_per_mol": 0.00}
{"conformer": "2", "shape": "C1-C2-C3-O4 4°; C2-C3-O4-C5 -159°; C3-O4-C5-C6 -178°; O4-C5-C6-C7 -148°; C6-C7-C8-C9 148°", "relative_energy_kcal_per_mol": 0.34}
{"conformer": "3", "shape": "C1-C2-C3-O4 129°; C2-C3-O4-C5 -66°; C3-O4-C5-C6 -174°; O4-C5-C6-C7 -144°; C6-C7-C8-C9 147°", "relative_energy_kcal_per_mol": 0.75}
{"conformer": "4", "shape": "C1-C2-C3-O4 130°; C2-C3-O4-C5 -64°; C3-O4-C5-C6 179°; O4-C5-C6-C7 -35°; C6-C7-C8-C9 137°", "relative_energy_kcal_per_mol": 1.60}
{"conformer": "5", "shape": "C1-C2-C3-O4 125°; C2-C3-O4-C5 -174°; C3-O4-C5-C6 76°; O4-C5-C6-C7 -110°; C6-C7-C8-C9 133°", "relative_energy_kcal_per_mol": 2.50}

## CC(=O)OCNC(=O)CN(C)C

{"conformer": "1", "shape": "C1-C2-O4-C5 -179°; C2-O4-C5-N6 69°; O4-C5-N6-C7 89°; C5-N6-C7-O8 7°; N6-C7-C9-N10 27°", "relative_energy_kcal_per_mol": 0.00}
{"conformer": "2", "shape": "C1-C2-O4-C5 -178°; C2-O4-C5-N6 70°; O4-C5-N6-C7 93°; C5-N6-C7-O8 6°; N6-C7-C9-N10 -21°", "relative_energy_kcal_per_mol": 0.43}
{"conformer": "3", "shape": "C1-C2-O4-C5 178°; C2-O4-C5-N6 180°; O4-C5-N6-C7 84°; C5-N6-C7-O8 9°; N6-C7-C9-N10 29°", "relative_energy_kcal_per_mol": 2.22}
{"conformer": "4", "shape": "C1-C2-O4-C5 178°; C2-O4-C5-N6 -179°; O4-C5-N6-C7 87°; C5-N6-C7-O8 7°; N6-C7-C9-N10 -22°", "relative_energy_kcal_per_mol": 2.59}
{"conformer": "5", "shape": "C1-C2-O4-C5 -180°; C2-O4-C5-N6 -69°; O4-C5-N6-C7 -92°; C5-N6-C7-O8 -7°; N6-C7-C9-N10 117°", "relative_energy_kcal_per_mol": 4.46}

## C[C@@H](S)C[N+](=O)[O-]

{"conformer": "1", "shape": "C1-C2-S3-H12 55°; C1-C2-C4-N5 58°; C2-C4-N5-O6 58°", "relative_energy_kcal_per_mol": 0.00}
{"conformer": "2", "shape": "C1-C2-S3-H12 -169°; C1-C2-C4-N5 179°; C2-C4-N5-O6 149°", "relative_energy_kcal_per_mol": 0.05}
{"conformer": "3", "shape": "C1-C2-S3-H12 70°; C1-C2-C4-N5 -49°; C2-C4-N5-O6 104°", "relative_energy_kcal_per_mol": 1.32}
{"conformer": "4", "shape": "C1-C2-S3-H12 -68°; C1-C2-C4-N5 172°; C2-C4-N5-O6 -57°", "relative_energy_kcal_per_mol": 1.88}
{"conformer": "5", "shape": "C1-C2-S3-H12 179°; C1-C2-C4-N5 -70°; C2-C4-N5-O6 71°", "relative_energy_kcal_per_mol": 2.36}